**Interaction energies (computed, gas phase, molecules kept rigid in the shapes that they have in contact, zero with the same shapes far apart, ±0.1 kcal/mol)**

CCC=S and CS, S···S:

| distance (Å) | energy (kcal/mol) |
| --- | --- |
| 3.56 | -2.2 |
| 3.76 | -3.3 |
| 3.96 | -3.5 |
| 4.16 | -3.4 |
| 4.36 | -3.1 |
| 4.66 | -2.5 |
| 4.96 | -1.9 |
| 5.46 | -1.2 |
| 5.96 | -0.8 |
| 6.96 | -0.3 |
| 7.96 | -0.2 |
| 9.96 | 0.0 |

C=C=C[C@@H]1CO1 and CCl, H···Cl:

| distance (Å) | energy (kcal/mol) |
| --- | --- |
| 2.43 | -2.8 |
| 2.63 | -4.0 |
| 2.83 | -4.3 |
| 3.03 | -4.1 |
| 3.23 | -3.7 |
| 3.53 | -3.0 |
| 3.83 | -2.3 |
| 4.33 | -1.5 |
| 4.83 | -1.0 |
| 5.83 | -0.5 |
| 6.83 | -0.3 |
| 8.83 | -0.1 |

C=C[C@@H](Cl)CC and C=C, Cl···C:

| distance (Å) | energy (kcal/mol) |
| --- | --- |
| 3.35 | -1.7 |
| 3.55 | -2.7 |
| 3.75 | -2.9 |
| 3.95 | -2.8 |
| 4.15 | -2.5 |
| 4.45 | -2.0 |
| 4.75 | -1.5 |
| 5.25 | -1.0 |
| 5.75 | -0.6 |
| 6.75 | -0.3 |
| 7.75 | -0.1 |
| 9.75 | 0.0 |

COCBr and CF, Br···C:

| distance (Å) | energy (kcal/mol) |
| --- | --- |
| 3.49 | -1.7 |
| 3.69 | -3.1 |
| 3.89 | -3.4 |
| 4.09 | -3.3 |
| 4.29 | -2.9 |
| 4.59 | -2.3 |
| 4.89 | -1.8 |
| 5.39 | -1.2 |
| 5.89 | -0.8 |
| 6.89 | -0.4 |
| 7.89 | -0.2 |
| 9.89 | -0.1 |

Brc1cc[nH]n1 and CC(C)=O, H···O:

| distance (Å) | energy (kcal/mol) |
| --- | --- |
| 1.57 | -3.9 |
| 1.77 | -8.7 |
| 1.97 | -9.7 |
| 2.17 | -9.2 |
| 2.37 | -8.0 |
| 2.67 | -6.2 |
| 2.97 | -4.7 |
| 3.47 | -3.0 |
| 3.97 | -2.0 |
| 4.97 | -1.0 |
| 5.97 | -0.5 |
| 7.97 | -0.2 |

COC(C)OC and C=O, O···C:

| distance (Å) | energy (kcal/mol) |
| --- | --- |
| 2.42 | -1.7 |
| 2.62 | -3.3 |
| 2.82 | -3.7 |
| 3.02 | -3.5 |
| 3.22 | -3.0 |
| 3.52 | -2.4 |
| 3.82 | -1.8 |
| 4.32 | -1.1 |
| 4.82 | -0.7 |
| 5.82 | -0.4 |
| 6.82 | -0.2 |
| 8.82 | -0.1 |